Computed conformers (gas phase, atoms numbered as in the SMILES, hydrogens last, machine-learned potential, ±0.4 kJ/mol):

C=C[C@H](OC=N)c1ccc(F)cc1

conformer,shape,relative energy (kJ/mol)
1,C1-C2-C3-O4 -1°; C2-C3-O4-C5 155°; C3-O4-C5-N6 -2°; C2-C3-C7-C8 52°,0.00
2,C1-C2-C3-O4 -116°; C2-C3-O4-C5 86°; C3-O4-C5-N6 3°; C2-C3-C7-C8 -94°,3.95
3,C1-C2-C3-O4 -123°; C2-C3-O4-C5 166°; C3-O4-C5-N6 4°; C2-C3-C7-C8 -92°,13.82
4,C1-C2-C3-O4 -112°; C2-C3-O4-C5 -66°; C3-O4-C5-N6 3°; C2-C3-C7-C8 -11°,14.30

C=C[C@H](OC=N)c1ccc([N+](=O)[O-])cc1

conformer,shape,relative energy (kJ/mol)
1,C1-C2-C3-O4 0°; C2-C3-O4-C5 159°; C3-O4-C5-N6 -2°; C2-C3-C7-C8 59°; C9-C10-N11-O12 1°,0.00
2,C1-C2-C3-O4 133°; C2-C3-O4-C5 158°; C3-O4-C5-N6 -1°; C2-C3-C7-C8 -107°; C9-C10-N11-O12 -179°,0.56
3,C1-C2-C3-O4 -123°; C2-C3-O4-C5 163°; C3-O4-C5-N6 -1°; C2-C3-C7-C8 -105°; C9-C10-N11-O12 0°,1.32
4,C1-C2-C3-O4 124°; C2-C3-O4-C5 82°; C3-O4-C5-N6 -2°; C2-C3-C7-C8 -95°; C9-C10-N11-O12 179°,2.77

C=C[C@H](S)OC=N

conformer,shape,relative energy (kJ/mol)
1,C1-C2-C3-S4 118°; C2-C3-S4-H12 162°; C2-C3-O5-C6 -163°; C3-O5-C6-N7 0°,0.00
2,C1-C2-C3-S4 -114°; C2-C3-S4-H12 171°; C2-C3-O5-C6 -164°; C3-O5-C6-N7 -1°,2.76
3,C1-C2-C3-S4 120°; C2-C3-S4-H12 -38°; C2-C3-O5-C6 -160°; C3-O5-C6-N7 2°,3.10
4,C1-C2-C3-S4 -22°; C2-C3-S4-H12 163°; C2-C3-O5-C6 -160°; C3-O5-C6-N7 0°,4.06
5,C1-C2-C3-S4 -123°; C2-C3-S4-H12 -50°; C2-C3-O5-C6 -91°; C3-O5-C6-N7 -2°,10.93

C=CC[C@H](C=C)OC=N

conformer,shape,relative energy (kJ/mol)
1,C1-C2-C3-C4 -114°; C2-C3-C4-C5 -66°; C3-C4-C5-C6 113°; C3-C4-O7-C8 -83°; C4-O7-C8-N9 1°,0.00
2,C1-C2-C3-C4 120°; C2-C3-C4-C5 -70°; C3-C4-C5-C6 116°; C3-C4-O7-C8 -84°; C4-O7-C8-N9 0°,0.64
3,C1-C2-C3-C4 -107°; C2-C3-C4-C5 -61°; C3-C4-C5-C6 -118°; C3-C4-O7-C8 -83°; C4-O7-C8-N9 1°,1.35
4,C1-C2-C3-C4 -126°; C2-C3-C4-C5 59°; C3-C4-C5-C6 -123°; C3-C4-O7-C8 -83°; C4-O7-C8-N9 1°,1.54
5,C1-C2-C3-C4 -120°; C2-C3-C4-C5 -177°; C3-C4-C5-C6 -121°; C3-C4-O7-C8 -105°; C4-O7-C8-N9 -1°,1.85

C#C[C@H](C=C)OC/C=C/C(F)F

conformer,shape,relative energy (kJ/mol)
1,C2-C3-C4-C5 4°; C2-C3-O6-C7 -67°; C3-O6-C7-C8 180°; O6-C7-C8-C9 -1°; C8-C9-C10-F11 122°,0.00
2,C2-C3-C4-C5 -128°; C2-C3-O6-C7 -67°; C3-O6-C7-C8 177°; O6-C7-C8-C9 -3°; C8-C9-C10-F11 122°,1.49
3,C2-C3-C4-C5 3°; C2-C3-O6-C7 60°; C3-O6-C7-C8 176°; O6-C7-C8-C9 0°; C8-C9-C10-F11 -124°,1.74
4,C2-C3-C4-C5 123°; C2-C3-O6-C7 -160°; C3-O6-C7-C8 82°; O6-C7-C8-C9 6°; C8-C9-C10-F11 119°,3.81
5,C2-C3-C4-C5 -138°; C2-C3-O6-C7 50°; C3-O6-C7-C8 164°; O6-C7-C8-C9 -1°; C8-C9-C10-F11 -121°,5.76

C#C[C@H](C=C)OC/C=C\C(F)F

conformer,shape,relative energy (kJ/mol)
1,C2-C3-C4-C5 -130°; C2-C3-O6-C7 -69°; C3-O6-C7-C8 -180°; O6-C7-C8-C9 -14°; C8-C9-C10-F11 -143°,0.00
2,C2-C3-C4-C5 -122°; C2-C3-O6-C7 -65°; C3-O6-C7-C8 -75°; O6-C7-C8-C9 -18°; C8-C9-C10-F11 -134°,0.46
3,C2-C3-C4-C5 4°; C2-C3-O6-C7 59°; C3-O6-C7-C8 156°; O6-C7-C8-C9 -13°; C8-C9-C10-F11 166°,0.71
4,C2-C3-C4-C5 118°; C2-C3-O6-C7 -62°; C3-O6-C7-C8 -176°; O6-C7-C8-C9 2°; C8-C9-C10-F11 127°,1.28